Calculated bond lengths and angles of Oc1ccccc1OCC1CC[C@H]2O[C@@H]2CC1 (isolated molecules, atoms numbered as in the SMILES, hydrogens last)

| bond | length (Å) |
| --- | --- |
| O1-C2 | 1.359 |
| C2:C3 | 1.382 |
| C3:C4 | 1.394 |
| C4:C5 | 1.386 |
| C5:C6 | 1.397 |
| C6:C7 | 1.386 |
| C7-O8 | 1.368 |
| O8-C9 | 1.420 |
| C9-C10 | 1.521 |
| C10-C11 | 1.554 |
| C11-C12 | 1.546 |
| C12-C13 | 1.494 |
| C13-O14 | 1.436 |
| O14-C15 | 1.439 |
| C15-C16 | 1.498 |
| C16-C17 | 1.555 |
| C7:C2 | 1.402 |
| C17-C10 | 1.557 |
| C15-C13 | 1.444 |

| angle | value (degrees) |
| --- | --- |
| O1-C2-C3 | 120.0 |
| O1-C2-C7 | 119.9 |
| C3-C2-C7 | 120.0 |
| C2-C3-C4 | 119.8 |
| C3-C4-C5 | 120.2 |
| C4-C5-C6 | 120.3 |
| C5-C6-C7 | 119.5 |
| C6-C7-O8 | 125.8 |
| C6-C7-C2 | 120.2 |
| O8-C7-C2 | 113.9 |
| C7-O8-C9 | 117.1 |
| O8-C9-C10 | 108.8 |
| C9-C10-C11 | 106.2 |
| C9-C10-C17 | 108.3 |